Heats of reaction, computed (isolated molecules, 298.15 K, ±3 kJ/mol)

reaction	type	heat of reaction (kJ/mol)	ΔG (kJ/mol)
CC(C)(C)C1CCN(CO)C1 + chlorine, ClCl → CC(C)(C)C1CCN(CO)C1Cl + hydrogen chloride, Cl	chlorination of a saturated carbon	-152	-150
CC(C)(C)C1CCN(CO)C1 → CC(C)(C)C1CCN(C=O)C1 + hydrogen, [H][H]	loss of hydrogen from the alcohol	2	-35
CC(C)(C)C1CCN(CO)C1 + methane, C → isobutane, CC(C)C + CC1CCN(CO)C1	exchange of groups with methane	16	6
CC(C)(C)C1CCN(CO)C1 + chlorine, ClCl → CC(C)(CCl)C1CCN(CO)C1 + hydrogen chloride, Cl	chlorination of a saturated carbon	-121	-118
CC(C)(C)C1CCN(S(C)(=O)=O)C1 + methane, C → isobutane, CC(C)C + CC1CCN(S(C)(=O)=O)C1	exchange of groups with methane	15	6
CC(C)(C)C1CCN(S(C)(=O)=O)C1 + chlorine, ClCl → CC(C)(C)C1CN(S(C)(=O)=O)CC1Cl + hydrogen chloride, Cl	chlorination of a saturated carbon	-121	-117
CC(C)(C)C1CCN(S(C)(=O)=O)C1 + chlorine, ClCl → CC(C)(C)C1CCN(S(C)(=O)=O)C1Cl + hydrogen chloride, Cl	chlorination of a saturated carbon	-141	-139
CC(C)(C)C1CCN(S(C)(=O)=O)C1 + methane, C → ethane, CC + CC(C)C1CCN(S(C)(=O)=O)C1	exchange of groups with methane	15	9
CC(C)(C)C1CCN(S)C1 + chlorine, ClCl → CC(C)(C)C1CC(Cl)N(S)C1 + hydrogen chloride, Cl	chlorination of a saturated carbon	-149	-146
CC(C)(C)C1CCN(S)C1 + chlorine, ClCl → CC(C)(C)C1CCN(S)C1Cl + hydrogen chloride, Cl	chlorination of a saturated carbon	-148	-146
CC(C)(C)C1CCN(S)C1 + methane, C → ethane, CC + CC(C)C1CCN(S)C1	exchange of groups with methane	17	10
CC(C)(C)C1CCN([N+](=O)[O-])C1 + methane, C → isobutane, CC(C)C + CC1CCN([N+](=O)[O-])C1	exchange of groups with methane	15	6
CC(C)(C)C1CCN([N+](=O)[O-])C1 + chlorine, ClCl → CC(C)(CCl)C1CCN([N+](=O)[O-])C1 + hydrogen chloride, Cl	chlorination of a saturated carbon	-119	-116
CC(C)(C)C1CCN([N+](=O)[O-])C1 + chlorine, ClCl → CC(C)(C)C1CC(Cl)N([N+](=O)[O-])C1 + hydrogen chloride, Cl	chlorination of a saturated carbon	-130	-127